# Bond lengths and angles, calculated (gas phase, atoms numbered as in the SMILES, hydrogens last)

## Nc1ccc([SiH2]OCOc2ccccc2)cc1

bond	length (Å)
N1-C2	1.393
C2:C3	1.396
C3:C4	1.387
C4:C5	1.399
C5-Si6	1.845
Si6-O7	1.657
O7-C8	1.395
C8-O9	1.405
O9-C10	1.372
C10:C11	1.393
C11:C12	1.386
C12:C13	1.393
C13:C14	1.388
C14:C15	1.394
C5:C16	1.402
C16:C17	1.385
C17:C2	1.398
C15:C10	1.391
N1-H18	1.006
N1-H19	1.006
C3-H20	1.083
C4-H21	1.083
Si6-H22	1.472
Si6-H23	1.480
C8-H24	1.090
C8-H25	1.089
C11-H26	1.080
C12-H27	1.081
C13-H28	1.081
C14-H29	1.081
C15-H30	1.079
C16-H31	1.083
C17-H32	1.083

angle	value (degrees)
N1-C2-C3	120.5
N1-C2-C17	120.4
C3-C2-C17	118.9
C2-C3-C4	120.2
C3-C4-C5	121.7
C4-C5-Si6	121.0
C4-C5-C16	117.3
Si6-C5-C16	121.6
C5-Si6-O7	112.9
Si6-O7-C8	122.8
O7-C8-O9	112.9
C8-O9-C10	117.7
O9-C10-C11	115.3
O9-C10-C15	124.3

## O=C(O)CCO[SiH2]C1CC1

bond	length (Å)
O1=C2	1.203
C2-O3	1.347
C2-C4	1.504
C4-C5	1.511
C5-O6	1.416
O6-Si7	1.643
Si7-C8	1.837
C8-C9	1.517
C9-C10	1.492
C10-C8	1.518
O3-H11	0.966
C4-H12	1.092
C4-H13	1.088
C5-H14	1.092
C5-H15	1.092
Si7-H16	1.485
Si7-H17	1.472
C8-H18	1.082
C9-H19	1.079
C9-H20	1.081
C10-H21	1.079
C10-H22	1.081

angle	value (degrees)
O1-C2-O3	122.6
O1-C2-C4	125.6
O3-C2-C4	111.8
C2-C4-C5	111.4
C4-C5-O6	108.3
C5-O6-Si7	122.8
O6-Si7-C8	112.8
Si7-C8-C9	118.9
Si7-C8-C10	117.6
C9-C8-C10	58.9
C8-C9-C10	60.6
C9-C10-C8	60.5